Distorted molecules, calculated positions (Å), displacements from the relaxed shape (Å), forces (kcal/mol/Å, ±0.2) and work on the way back, half of force times distance (kcal/mol). Atoms in the order of the SMILES, hydrogens last

CC(=O)C/C=N\C(=O)CCl

18
positions, displacements, forces, work
C -1.424 0.557 2.082 0.000 0.000 0.000 -31.8 -68.7 25.5 0.0
C -0.830 1.363 1.132 -0.058 -0.223 -0.075 77.6 279.3 70.2 36.0
O -0.483 2.699 1.580 0.000 0.000 0.000 -39.0 -153.2 -52.2 0.0
C -0.430 1.148 -0.220 0.000 0.000 0.000 -8.4 -39.2 -39.0 0.0
C 1.051 0.913 -0.278 0.000 0.000 0.000 10.0 -3.5 1.1 0.0
N 1.638 -0.201 -0.439 0.000 0.000 0.000 -1.8 2.0 -0.2 0.0
C 0.934 -1.399 -0.543 0.000 0.000 0.000 -0.2 -1.1 -1.1 0.0
O 0.375 -1.928 0.390 0.000 0.000 0.000 -0.5 0.7 1.0 0.0
C 1.030 -2.062 -1.899 0.000 0.000 0.000 0.2 1.1 0.0 0.0
Cl 0.252 -1.027 -3.125 0.000 0.000 0.000 0.1 -0.3 0.2 0.0
H -1.524 0.937 3.093 0.000 0.000 0.000 5.5 8.7 -7.5 0.0
H -0.837 -0.362 2.065 0.000 0.000 0.000 -6.2 -11.8 7.0 0.0
H -2.407 0.314 1.676 0.000 0.000 0.000 -5.8 -9.7 5.3 0.0
H -0.677 1.976 -0.883 0.000 0.000 0.000 -2.5 1.3 7.7 0.0
H -0.982 0.258 -0.509 0.000 0.000 0.000 4.7 -5.7 -18.3 0.0
H 1.676 1.790 -0.137 0.000 0.000 0.000 -1.9 0.6 0.4 0.0
H 0.508 -3.009 -1.872 0.000 0.000 0.000 -0.3 -0.4 0.1 0.0
H 2.068 -2.189 -2.190 0.000 0.000 0.000 0.3 -0.1 -0.2 0.0

Sum of the work: 36.0 kcal/mol. Energy above the relaxed shape: 42.5 kcal/mol

CP(C)/C=C/C=C\C=C\CO

26
positions, displacements, forces, work
C 3.816 1.188 -1.798 0.003 -0.028 -0.076 -12.6 -23.0 57.6 1.9
P 2.130 1.874 -1.201 -0.039 -0.004 0.026 29.8 -18.4 -38.1 1.0
C 2.784 3.222 -0.253 0.032 -0.084 -0.031 26.4 63.0 -6.4 2.1
C 1.776 0.732 0.109 -0.010 0.008 -0.006 3.9 -7.9 7.2 0.1
C 0.629 0.046 0.187 0.016 -0.025 0.002 3.6 28.3 -36.3 0.4
C 0.312 -0.847 1.198 0.035 0.004 -0.053 -30.0 -45.5 62.1 2.3
C -0.888 -1.497 1.361 -0.004 0.033 -0.016 17.9 -25.2 26.8 0.7
C -2.008 -1.446 0.428 0.002 0.027 -0.038 -7.9 -58.9 87.1 2.5
C -3.155 -2.125 0.574 -0.019 0.052 -0.074 26.3 -48.7 67.9 4.0
C -4.323 -2.095 -0.267 -0.021 0.023 0.016 17.8 -47.9 -40.9 1.1
O -5.451 -1.768 0.381 0.035 -0.090 0.008 -54.5 53.4 47.5 3.2
H 4.547 1.036 -0.927 0.085 -0.022 -0.067 -27.2 2.5 -21.4 0.5
H 3.640 0.211 -2.265 -0.042 -0.061 -0.016 7.0 11.1 -5.6 0.4
H 4.268 1.933 -2.394 -0.024 0.011 0.007 7.7 12.5 -26.9 0.1
H 1.910 3.736 0.110 0.004 -0.028 -0.176 -5.9 2.0 23.3 2.1
H 3.545 2.994 0.509 0.052 -0.009 -0.010 -13.2 -2.6 -0.3 0.3
H 3.237 4.088 -0.858 0.040 0.039 0.025 -9.5 -36.1 5.6 0.8
H 2.502 0.523 0.871 -0.029 -0.031 -0.022 11.8 2.2 8.3 0.3
H -0.098 0.229 -0.586 0.020 -0.019 0.009 -6.1 -0.1 -4.2 0.1
H 1.004 -1.022 2.044 -0.032 -0.028 0.032 -1.9 7.0 -18.9 0.4
H -0.921 -2.187 2.299 0.078 -0.002 0.067 -9.0 29.2 -43.2 1.8
H -1.906 -0.865 -0.360 0.028 -0.028 0.049 10.4 64.9 -84.5 2.8
H -3.262 -2.862 1.448 -0.019 -0.048 -0.072 7.3 29.7 -24.5 -0.1
H -4.580 -3.078 -0.688 -0.038 0.030 -0.022 13.8 -1.9 1.8 0.3
H -4.095 -1.502 -1.096 -0.031 -0.026 0.041 1.0 31.7 -36.6 1.2
H -5.326 -0.881 0.783 -0.030 -0.053 0.008 -6.9 -21.2 -7.3 -0.6

Sum of the work: 29.6 kcal/mol. Energy above the relaxed shape: 28.9 kcal/mol

C=CCCC(=O)OC(=O)CC(=O)OC

26
positions, displacements, forces, work
C 0.024 -2.111 4.087 -0.013 -0.001 -0.024 25.1 6.1 37.9 0.6
C -0.233 -1.489 2.952 0.028 0.029 -0.003 -43.0 -17.9 -25.1 0.8
C 0.418 -0.256 2.448 -0.012 0.036 0.007 28.7 -32.4 -13.9 0.8
C 1.189 -0.542 1.136 -0.018 0.010 -0.019 -0.2 -4.1 22.3 0.2
C 0.302 -0.853 -0.025 -0.020 0.004 -0.013 35.0 0.0 13.9 0.4
O -0.876 -0.732 -0.075 -0.004 0.017 -0.021 -27.7 2.7 -4.1 -0.1
O 1.081 -1.345 -1.034 0.007 -0.032 0.032 -18.9 11.1 -36.5 0.8
C 0.631 -1.206 -2.381 -0.012 0.035 -0.009 36.3 -53.8 -7.3 1.1
O 1.156 -1.951 -3.183 -0.004 0.008 -0.012 -18.6 31.3 25.5 0.0
C -0.436 -0.228 -2.735 -0.019 0.006 0.008 28.4 21.5 -14.3 0.3
C -0.197 1.151 -2.161 0.027 0.003 0.012 -37.2 7.2 -20.6 0.6
O 0.716 1.525 -1.500 0.016 0.014 -0.009 24.5 2.0 16.8 -0.1
O -1.202 1.966 -2.555 0.030 0.027 -0.008 5.4 -17.6 2.9 0.2
C -1.118 3.295 -2.043 0.031 0.011 0.014 -48.1 -7.4 -8.5 0.8
H 0.790 -1.705 4.786 -0.016 0.011 0.023 -12.4 -6.7 -13.4 0.1
H -0.486 -2.993 4.461 -0.002 0.004 0.023 -0.7 2.7 -9.6 0.1
H -1.042 -1.926 2.315 -0.002 0.005 -0.011 17.7 10.7 10.1 0.0
H 1.117 0.054 3.207 -0.006 -0.025 0.010 6.7 11.0 3.4 0.1
H -0.279 0.503 2.228 0.025 0.010 -0.024 -21.3 21.8 0.5 0.2
H 1.895 -1.368 1.256 -0.018 0.006 -0.015 -3.6 -1.0 1.0 0.0
H 1.809 0.306 0.882 0.020 -0.017 0.024 0.7 8.0 -7.6 0.2
H -0.447 -0.117 -3.832 -0.027 0.053 -0.003 0.0 -5.8 11.1 0.2
H -1.366 -0.595 -2.398 0.024 0.004 0.026 -25.1 -6.7 7.2 0.2
H -1.144 3.283 -0.967 -0.002 -0.001 0.004 2.7 1.9 7.5 0.0
H -0.265 3.756 -2.425 -0.021 -0.006 -0.003 33.2 19.2 -8.0 0.4
H -2.020 3.786 -2.452 0.010 0.001 -0.015 12.2 -4.0 8.7 0.0

Sum of the work: 8.0 kcal/mol. Energy above the relaxed shape: 8.0 kcal/mol